# Calculated conformers (gas phase, atoms numbered as in the SMILES, hydrogens last, machine-learned potential, ±0.4 kJ/mol)

## COCCN=C=N

| conformer | shape | energy above the lowest (kJ/mol) |
| --- | --- | --- |
| 1 | C1-O2-C3-C4 177°; O2-C3-C4-N5 -66°; C3-C4-N5-C6 81° | 0.0 |
| 2 | C1-O2-C3-C4 70°; O2-C3-C4-N5 58°; C3-C4-N5-C6 -65° | 2.5 |
| 3 | C1-O2-C3-C4 -179°; O2-C3-C4-N5 180°; C3-C4-N5-C6 178° | 5.1 |

## COc1ccc(CC[C@@H](Cl)c2ccco2)cc1

| conformer | shape | energy above the lowest (kJ/mol) |
| --- | --- | --- |
| 1 | C1-O2-C3-C4 1°; C5-C6-C7-C8 112°; C6-C7-C8-C9 -59°; C7-C8-C9-Cl10 178°; C8-C9-C11-C12 131° | 0.0 |
| 2 | C1-O2-C3-C4 179°; C5-C6-C7-C8 74°; C6-C7-C8-C9 58°; C7-C8-C9-Cl10 62°; C8-C9-C11-C12 130° | 0.2 |
| 3 | C1-O2-C3-C4 0°; C5-C6-C7-C8 76°; C6-C7-C8-C9 58°; C7-C8-C9-Cl10 63°; C8-C9-C11-C12 130° | 0.9 |
| 4 | C1-O2-C3-C4 0°; C5-C6-C7-C8 -101°; C6-C7-C8-C9 60°; C7-C8-C9-Cl10 63°; C8-C9-C11-C12 -111° | 3.6 |
| 5 | C1-O2-C3-C4 0°; C5-C6-C7-C8 -85°; C6-C7-C8-C9 -180°; C7-C8-C9-Cl10 178°; C8-C9-C11-C12 133° | 4.8 |

## CS(=O)(=O)COC(=O)c1cccc(S)c1

| conformer | shape | energy above the lowest (kJ/mol) |
| --- | --- | --- |
| 1 | C1-S2-C5-O6 66°; S2-C5-O6-C7 -99°; C5-O6-C7-O8 0°; O6-C7-C9-C10 -6°; C12-C13-S14-H24 -180° | 0.0 |
| 2 | C1-S2-C5-O6 -70°; S2-C5-O6-C7 97°; C5-O6-C7-O8 0°; O6-C7-C9-C10 -176°; C12-C13-S14-H24 180° | 0.1 |
| 3 | C1-S2-C5-O6 70°; S2-C5-O6-C7 -96°; C5-O6-C7-O8 1°; O6-C7-C9-C10 -2°; C12-C13-S14-H24 177° | 0.1 |
| 4 | C1-S2-C5-O6 -69°; S2-C5-O6-C7 97°; C5-O6-C7-O8 0°; O6-C7-C9-C10 3°; C12-C13-S14-H24 -4° | 0.7 |
| 5 | C1-S2-C5-O6 68°; S2-C5-O6-C7 -98°; C5-O6-C7-O8 1°; O6-C7-C9-C10 175°; C12-C13-S14-H24 -2° | 1.1 |

## O=C(O)[C@@H]1C[C@@H](CCO)C[C@@H](C(=O)O)[C@H](NCc2nccs2)C1

| conformer | shape | energy above the lowest (kJ/mol) |
| --- | --- | --- |
| 1 | O1-C2-O3-H24 0°; O1-C2-C4-C5 -1°; C5-C6-C7-C8 -63°; C6-C7-C8-O9 -53°; C7-C8-O9-H33 77°; hydrogen bond O9-H···O1 2.09 Å; hydrogen bond O14-H···N19 1.91 Å | 0.0 |
| 2 | O1-C2-O3-H24 1°; O1-C2-C4-C5 -107°; C5-C6-C7-C8 52°; C6-C7-C8-O9 -79°; C7-C8-O9-H33 126°; hydrogen bond O9-H···O1 2.08 Å | 6.7 |
| 3 | O1-C2-O3-H24 -2°; O1-C2-C4-C5 111°; C5-C6-C7-C8 -61°; C6-C7-C8-O9 74°; C7-C8-O9-H33 67° | 9.6 |
| 4 | O1-C2-O3-H24 -1°; O1-C2-C4-C5 102°; C5-C6-C7-C8 -55°; C6-C7-C8-O9 -53°; C7-C8-O9-H33 -65°; hydrogen bond O14-H···N16 1.82 Å; hydrogen bond N16-H···O1 2.29 Å | 10.5 |
| 5 | O1-C2-O3-H24 0°; O1-C2-C4-C5 17°; C5-C6-C7-C8 -148°; C6-C7-C8-O9 -56°; C7-C8-O9-H33 -176°; hydrogen bond O14-H···N16 1.77 Å | 18.4 |

## O=C(O)[C@@H]1C[C@@H](CCO)C[C@H](C(=O)O)[C@H](NCc2nccs2)C1

| conformer | shape | energy above the lowest (kJ/mol) |
| --- | --- | --- |
| 1 | O1-C2-O3-H24 1°; O1-C2-C4-C5 20°; C5-C6-C7-C8 -156°; C6-C7-C8-O9 -66°; C7-C8-O9-H33 82°; hydrogen bond O9-H···O13 1.89 Å; hydrogen bond O14-H···N16 1.67 Å | 0.0 |
| 2 | O1-C2-O3-H24 -2°; O1-C2-C4-C5 114°; C5-C6-C7-C8 -60°; C6-C7-C8-O9 74°; C7-C8-O9-H33 67°; hydrogen bond O14-H···N16 1.69 Å | 14.3 |
| 3 | O1-C2-O3-H24 1°; O1-C2-C4-C5 -94°; C5-C6-C7-C8 55°; C6-C7-C8-O9 56°; C7-C8-O9-H33 176°; hydrogen bond O14-H···N16 1.70 Å | 20.0 |
| 4 | O1-C2-O3-H24 0°; O1-C2-C4-C5 130°; C5-C6-C7-C8 -54°; C6-C7-C8-O9 -171°; C7-C8-O9-H33 -56°; hydrogen bond O14-H···N16 1.81 Å; hydrogen bond N16-H···O1 2.07 Å | 23.9 |
| 5 | O1-C2-O3-H24 -1°; O1-C2-C4-C5 107°; C5-C6-C7-C8 -176°; C6-C7-C8-O9 61°; C7-C8-O9-H33 -65° | 30.5 |

## CCO[C@@H](CO)c1ccc(C)cc1

| conformer | shape | energy above the lowest (kJ/mol) |
| --- | --- | --- |
| 1 | C1-C2-O3-C4 -180°; C2-O3-C4-C5 166°; O3-C4-C5-O6 -59°; C4-C5-O6-H22 51°; O3-C4-C7-C8 144° | 0.0 |
| 2 | C1-C2-O3-C4 -83°; C2-O3-C4-C5 165°; O3-C4-C5-O6 -60°; C4-C5-O6-H22 50°; O3-C4-C7-C8 -37° | 5.0 |
| 3 | C1-C2-O3-C4 178°; C2-O3-C4-C5 167°; O3-C4-C5-O6 -179°; C4-C5-O6-H22 -60°; O3-C4-C7-C8 142° | 6.8 |
| 4 | C1-C2-O3-C4 177°; C2-O3-C4-C5 166°; O3-C4-C5-O6 -172°; C4-C5-O6-H22 -171°; O3-C4-C7-C8 -35° | 14.9 |